Computed positions (bohr), relaxed molecules. Atoms in the order of the SMILES, hydrogens last

**N#Cc1ccc(C2C=CNC=C2)cc1**

{"atoms": ["N", "C", "C", "C", "C", "C", "C", "C", "C", "N", "C", "C", "C", "C", "H", "H", "H", "H", "H", "H", "H", "H", "H", "H"],
 "positions": [[5.31, 6.804, 6.224], [4.412, 5.416, 4.788], [3.304, 3.703, 3.006], [4.582, 3.118, 0.778], [3.492, 1.462, -0.943], [1.141, 0.378, -0.473], [-0.068, -1.429, -2.349], [-2.563, -0.416, -3.284], [-4.782, -1.385, -2.556], [-4.951, -3.453, -0.946], [-2.765, -4.845, -0.529], [-0.474, -4.0, -1.184], [-0.119, 0.981, 1.767], [0.941, 2.627, 3.501], [6.405, 3.958, 0.408], [4.483, 1.008, -2.673], [1.245, -1.596, -3.939], [-2.559, 1.214, -4.516], [-6.562, -0.599, -3.164], [-6.602, -4.375, -0.877], [-3.035, -6.654, 0.375], [1.154, -5.162, -0.786], [-1.95, 0.148, 2.139], [-0.034, 3.096, 5.231]]}

**O=C(O)CCC(=S)Oc1ccccc1**

{"atoms": ["O", "C", "O", "C", "C", "C", "S", "O", "C", "C", "C", "C", "C", "C", "H", "H", "H", "H", "H", "H", "H", "H", "H", "H"],
 "positions": [[5.082, 3.111, 0.252], [4.174, 5.086, -0.416], [5.379, 6.703, -1.965], [1.633, 6.085, 0.375], [0.143, 4.12, 1.822], [-0.572, 1.844, 0.266], [-1.011, 1.811, -2.771], [-0.861, -0.146, 1.814], [-1.455, -2.49, 0.758], [-3.953, -3.252, 0.683], [-4.511, -5.647, -0.246], [-2.582, -7.229, -1.068], [-0.081, -6.423, -0.965], [0.5, -4.032, -0.046], [6.982, 5.933, -2.369], [0.633, 6.709, -1.311], [1.957, 7.751, 1.546], [1.206, 3.454, 3.453], [-1.61, 4.952, 2.522], [-5.419, -1.986, 1.329], [-6.453, -6.272, -0.324], [-3.025, -9.088, -1.785], [1.42, -7.652, -1.601], [2.423, -3.348, 0.045]]}

**CSC(=O)/C=C/[C@H](O)C1CC1**

{"atoms": ["C", "S", "C", "O", "C", "C", "C", "O", "C", "C", "C", "H", "H", "H", "H", "H", "H", "H", "H", "H", "H", "H", "H"],
 "positions": [[9.467, 0.426, -1.73], [6.513, 0.772, -3.366], [4.467, -0.23, -0.916], [5.234, -0.891, 1.136], [1.777, -0.158, -1.672], [-0.011, -0.843, -0.032], [-2.778, -0.816, -0.572], [-3.16, -0.099, -3.123], [-4.148, 0.921, 1.22], [-5.024, -0.096, 3.714], [-6.919, 0.47, 1.67], [9.49, 1.624, -0.066], [10.941, 0.998, -3.041], [9.734, -1.53, -1.173], [1.307, 0.452, -3.565], [0.546, -1.447, 1.843], [-3.504, -2.739, -0.261], [-4.924, 0.272, -3.319], [-3.51, 2.861, 1.169], [-4.638, -2.058, 4.12], [-4.953, 1.145, 5.328], [-8.131, 2.092, 1.908], [-7.782, -1.123, 0.729]]}

**O=CC[C@H](O)[N+](=O)[O-]**

{"atoms": ["O", "C", "C", "C", "O", "N", "O", "O", "H", "H", "H", "H", "H"],
 "positions": [[-0.81, -0.359, 3.728], [1.242, 0.154, 2.864], [1.666, 0.941, 0.167], [-0.66, 0.658, -1.499], [-2.782, 1.845, -0.642], [-1.133, -2.194, -1.86], [0.612, -3.364, -2.825], [-3.139, -3.065, -1.185], [2.939, 0.083, 4.067], [3.247, -0.123, -0.615], [2.219, 2.93, 0.178], [-0.264, 1.311, -3.405], [-3.139, 1.184, 1.025]]}